Calculated reaction energies (isolated molecules, 298.15 K, ±0.7 kcal/mol)

reaction: reaction enthalpy (kcal/mol) | ΔG (kcal/mol)
C=CCNCC(Cl)S(C)(=O)=O -> C=CCNC=CS(C)(=O)=O + hydrogen chloride, Cl: 2.5 | -8.1
C=CCNC(Br)CS(C)(=O)=O -> C=CCNC=CS(C)(=O)=O + hydrogen bromide, Br: 11.5 | 0.8
C=CC(Cl)NC=CS(C)(=O)=O + hydrogen chloride, Cl -> C=CCNC=CS(C)(=O)=O + chlorine, ClCl: 31.1 | 30.4
CCCNC=CS(C)(=O)=O -> C=CCNC=CS(C)(=O)=O + hydrogen, [H][H]: 31.1 | 22.4
C=CCNC=CS(=O)(=O)CCl + hydrogen chloride, Cl -> C=CCNC=CS(C)(=O)=O + chlorine, ClCl: 24.8 | 24.0
C=CCNC(Br)C(Br)S(C)(=O)=O -> C=CCNC=CS(C)(=O)=O + bromine, BrBr: 20.5 | 8.9
CC(O)CNC=CS(C)(=O)=O -> C=CCNC=CS(C)(=O)=O + water, O: 12.8 | 1.8
C=CCNC1CC=CCC1S(C)(=O)=O -> C=CCNC=CS(C)(=O)=O + 1,3-butadiene, C=CC=C: 31.2 | 16.4